# Geometry and vibrations (calculated, gas phase, Å, at the energy minimum)

## COC(=O)[C@@H]1C[C@@H](C2CC2)CC[C@H]1[N+](=O)[O-], C11H17NO4

33
COC(=O)[C@@H]1C[C@@H](C2CC2)CC[C@H]1[N+](=O)[O-]
C -4.1321 -1.0941 0.9999
H -0.2413 -1.7525 0.4580
C -0.2251 1.6653 0.7234
H 1.6911 -3.0340 -1.1301
C 1.1260 1.9086 0.0632
C -2.1305 0.0984 1.0303
O -2.0010 2.5717 -0.5164
C 2.7676 -1.3290 -2.0633
C 0.1758 -0.7869 0.7453
C 1.5982 -2.2600 -1.8785
H 0.8969 -0.1789 -1.9750
H 0.2788 -0.7810 1.8342
H -3.9865 -1.4869 2.0027
O -2.4688 0.6382 2.0538
H -0.9791 0.2828 -0.7355
H -4.7294 -0.1882 1.0535
H -0.1479 1.7543 1.8057
H 3.6351 -1.4880 -1.4387
H 1.0281 -2.5379 -2.7515
C -0.8083 0.3217 0.3391
N -1.1441 2.7907 0.3273
H 0.9900 1.9445 -1.0200
O -2.8673 -0.8131 0.3867
H 2.2248 -1.3391 0.5309
H 3.0507 0.9523 -0.0599
C 1.5499 -0.5926 0.1007
O -0.9389 3.8693 0.8570
C 2.0968 0.7947 0.4446
H 2.9843 -0.9807 -3.0613
H 1.5072 2.8778 0.3801
H -4.6060 -1.8309 0.3623
C 1.5178 -0.8434 -1.3883
H 2.2872 0.8470 1.5199

Vibrational wavenumbers, cm⁻¹: 31, 51, 57, 66, 86, 96, 153, 165, 179, 190, 221, 262, 268, 311, 333, 351, 385, 395, 443, 508, 562, 628, 685, 710, 757, 772, 784, 829, 836, 842, 876, 907, 931, 948, 961, 970, 988, 1030, 1041, 1051, 1066, 1077, 1093, 1120, 1133, 1140, 1175, 1185, 1189, 1204, 1217, 1228, 1239, 1254, 1274, 1306, 1314, 1326, 1338, 1364, 1370, 1375, 1387, 1415, 1428, 1446, 1474, 1482, 1488, 1497, 1499, 1508, 1509, 1519, 1610, 1792, 3019, 3029, 3037, 3048, 3068, 3087, 3091, 3100, 3108, 3118, 3139, 3144, 3152, 3160, 3183, 3226, 3239
Zero-point energy: 175.3 kcal/mol
Entropy at 298.15 K (vibrations below 60 cm^-1 counted as 60): 530.6 J/(mol K)
Rotational constants (GHz): 0.684, 0.402, 0.293

## COC(=O)[C@@H]1C[C@H](C2CC2)CC[C@@H]1[N+](=O)[O-], C11H17NO4

33
COC(=O)[C@@H]1C[C@H](C2CC2)CC[C@@H]1[N+](=O)[O-]
H 2.2759 3.5321 -0.6302
H 3.7571 2.8391 -1.4294
C -0.6701 -0.5364 1.5472
H -0.3919 0.2874 -1.8180
H -1.7854 0.5558 0.1654
O 0.4739 -2.1100 2.8278
O -2.7376 -1.9868 0.5252
H 2.0383 -0.0556 1.0488
C 2.6899 2.7770 -1.2834
C -1.9773 -1.4369 -0.4369
C 0.9031 1.1549 -0.3194
O -2.0183 -1.7694 -1.5904
H 2.0162 1.6483 1.4627
C 2.0481 1.4207 -1.2599
C -3.5453 -3.0850 0.0833
C 1.3977 0.8318 1.0883
C 1.8424 2.3208 -2.4423
H 0.5774 0.3500 3.0443
H -4.0659 -3.4369 0.9662
H -0.3825 1.4854 2.1048
H -2.9121 -3.8662 -0.3283
H 0.8673 2.7730 -2.5547
C -1.1186 -0.3134 0.1079
H 0.6341 -0.8689 -0.9998
H -1.5280 -0.6538 2.2046
N 0.0640 -1.8533 1.7082
H -4.2496 -2.7558 -0.6757
C 0.0247 0.0232 -0.8472
H 0.2985 2.0703 -0.2617
C 0.2346 0.5861 2.0394
H 2.3383 2.0758 -3.3686
O 0.1921 -2.5787 0.7344
H 2.7089 0.5755 -1.4126

Vibrational wavenumbers, cm⁻¹: 30, 53, 65, 86, 89, 103, 152, 156, 172, 190, 212, 269, 312, 318, 331, 380, 406, 425, 462, 504, 522, 562, 625, 674, 763, 778, 790, 828, 832, 852, 882, 887, 926, 927, 950, 970, 987, 1003, 1048, 1052, 1074, 1080, 1108, 1121, 1138, 1150, 1172, 1187, 1200, 1204, 1220, 1225, 1241, 1251, 1272, 1292, 1315, 1319, 1347, 1365, 1366, 1385, 1389, 1402, 1409, 1440, 1474, 1479, 1488, 1493, 1496, 1504, 1508, 1520, 1606, 1807, 2979, 3011, 3020, 3046, 3063, 3067, 3084, 3113, 3118, 3121, 3139, 3143, 3147, 3152, 3181, 3226, 3239
Zero-point energy: 175.1 kcal/mol
Entropy at 298.15 K (vibrations below 60 cm^-1 counted as 60): 526.2 J/(mol K)
Rotational constants (GHz): 0.869, 0.352, 0.282

## COC(=O)[C@@H]1C[C@H](C2CC2)CC[C@H]1[N+](=O)[O-], C11H17NO4

33
COC(=O)[C@@H]1C[C@H](C2CC2)CC[C@H]1[N+](=O)[O-]
H 1.9740 1.1829 0.7354
N 2.7679 1.2855 -1.1642
H -1.6711 4.3059 -0.7114
H -1.0429 -3.9575 0.5056
C 0.0355 2.3211 -0.7525
H 3.1855 -0.9056 0.2682
H -1.1371 -1.5866 2.4819
H -0.4882 0.6620 1.3142
H -3.3884 -2.3078 1.6871
C 2.1539 -0.8179 -0.0684
H 1.4327 -2.5615 0.9723
C -1.3894 3.9109 -1.6836
H -1.6222 -4.0217 2.2301
C 0.3669 0.8523 -0.6591
H 1.3376 -1.0777 1.9056
O -1.0016 2.5356 -1.5684
C -1.1975 -1.9708 1.4702
H 2.0812 -1.2878 -1.0529
O 2.3795 1.5504 -2.2922
C -0.5796 0.1708 0.3397
H -2.2335 3.9186 -2.3627
C 1.7965 0.6564 -0.2006
O 3.9036 1.4544 -0.7542
H -2.7968 -2.2564 -0.0339
H 0.2292 0.4064 -1.6440
C -2.5560 -2.4107 1.0084
H -0.5667 4.4969 -2.0835
C 1.1979 -1.4985 0.9046
C -1.5002 -3.4343 1.3333
H -0.4033 -1.7934 -0.4843
H -1.6089 0.3019 0.0053
O 0.6015 3.1906 -0.1387
C -0.2600 -1.3140 0.4926

Vibrational wavenumbers, cm⁻¹: 29, 54, 60, 67, 83, 117, 137, 151, 169, 182, 220, 247, 253, 310, 340, 350, 381, 429, 455, 478, 506, 566, 685, 724, 759, 782, 784, 818, 833, 867, 877, 912, 923, 943, 954, 986, 1015, 1023, 1048, 1053, 1067, 1077, 1109, 1129, 1138, 1151, 1170, 1186, 1195, 1203, 1216, 1225, 1236, 1266, 1268, 1296, 1317, 1323, 1332, 1358, 1372, 1381, 1388, 1415, 1428, 1439, 1474, 1481, 1490, 1497, 1500, 1507, 1508, 1520, 1610, 1792, 2992, 3020, 3024, 3038, 3068, 3085, 3086, 3096, 3106, 3118, 3139, 3142, 3146, 3152, 3184, 3227, 3239
Zero-point energy: 175.1 kcal/mol
Entropy at 298.15 K (vibrations below 60 cm^-1 counted as 60): 533.5 J/(mol K)
Rotational constants (GHz): 0.721, 0.358, 0.259

## COC(=O)[C@@H]1C[C@@H](Cl)CC[C@@H]1C(C)=O, C10H15ClO3

29
COC(=O)[C@@H]1C[C@@H](Cl)CC[C@@H]1C(C)=O
C 1.2406 -1.6162 1.5475
H 0.3363 -0.2164 2.9230
H 1.0184 -2.5037 2.1385
H 2.4829 -0.3863 -0.5662
H 1.5392 1.0874 1.2022
C -0.4057 3.1061 0.4947
H -2.8197 0.0383 -2.7568
H 0.2098 -2.3715 -0.1859
C 0.5160 0.7358 1.0088
C 1.1843 -1.9542 0.0702
C 0.2601 -0.4926 1.8737
H -1.0488 2.8841 -0.3567
H 0.5879 3.3456 0.1151
Cl 2.3638 -3.2495 -0.3138
O -1.9316 0.3790 -0.3400
H -2.8035 -1.5111 -1.9002
C 1.4747 -0.7395 -0.7917
H -0.7684 -0.8244 1.7173
C -0.9330 0.0590 -0.9347
H 2.2609 -1.3093 1.7918
C -0.3659 1.9114 1.4155
H 0.7694 1.2572 -1.0787
H -0.8133 3.9559 1.0329
O -0.9513 -0.5943 -2.1044
H -2.1091 -1.4007 -3.5430
H 1.4401 -1.0056 -1.8449
O -0.9483 1.9128 2.4750
C -2.2644 -0.8828 -2.6041
C 0.4786 0.3857 -0.4849

Vibrational wavenumbers, cm⁻¹: 28, 66, 78, 98, 126, 146, 154, 162, 185, 221, 255, 264, 279, 323, 369, 415, 434, 442, 471, 540, 589, 600, 638, 763, 783, 814, 861, 878, 909, 919, 966, 997, 1001, 1029, 1040, 1064, 1105, 1115, 1145, 1186, 1188, 1211, 1218, 1230, 1249, 1259, 1274, 1295, 1328, 1333, 1340, 1375, 1384, 1388, 1396, 1406, 1476, 1478, 1489, 1491, 1497, 1499, 1506, 1508, 1774, 1786, 2985, 3036, 3040, 3045, 3054, 3057, 3067, 3072, 3103, 3118, 3119, 3131, 3151, 3161, 3183
Zero-point energy: 151.8 kcal/mol
Entropy at 298.15 K (vibrations below 60 cm^-1 counted as 60): 504.5 J/(mol K)
Rotational constants (GHz): 0.790, 0.457, 0.334

## COC(=O)[C@@H]1C[C@@H](Cl)CC[C@H]1C(C)=O, C10H15ClO3

29
COC(=O)[C@@H]1C[C@@H](Cl)CC[C@H]1C(C)=O
H -2.7899 -2.2462 -3.2001
H 2.2419 1.2564 0.0870
H 2.4787 -2.4569 0.8947
H 1.7622 1.6860 1.7232
H -3.4011 -2.0984 -1.5280
C 0.6776 -1.6851 0.0097
C -0.3287 2.0504 0.0276
C 0.0866 -0.3665 -0.4973
Cl 3.1810 -1.2257 -0.9502
C 2.2679 -0.3906 1.4750
C 1.6776 0.9142 0.9564
H -3.3399 -0.6674 -2.5702
H 1.7411 -0.6933 2.3854
C -2.8521 -1.6073 -2.3271
H 0.6175 -0.0616 -1.4006
O -2.2982 -0.0733 -0.2819
H -1.9889 2.4684 1.2586
C 0.2099 0.7298 0.5528
C -1.0312 2.9330 1.0198
H 0.6163 -2.4482 -0.7636
O -0.1737 2.3684 -1.1313
H -0.4606 3.0031 1.9462
H -0.3703 0.4453 1.4352
C 2.1161 -1.5231 0.4730
O -1.4971 -1.3715 -1.9261
H -1.1943 3.9201 0.5993
H 0.0956 -2.0325 0.8699
H 3.3191 -0.2646 1.7310
C -1.3630 -0.5626 -0.8684

Vibrational wavenumbers, cm⁻¹: 32, 55, 68, 83, 92, 146, 156, 162, 167, 210, 227, 292, 299, 330, 356, 374, 392, 473, 495, 579, 592, 620, 672, 740, 775, 823, 851, 890, 929, 940, 957, 976, 1019, 1027, 1060, 1075, 1100, 1116, 1142, 1176, 1186, 1190, 1215, 1227, 1244, 1264, 1291, 1311, 1324, 1348, 1368, 1380, 1384, 1389, 1399, 1424, 1474, 1479, 1481, 1484, 1491, 1497, 1501, 1508, 1774, 1780, 3020, 3026, 3037, 3041, 3046, 3066, 3082, 3093, 3099, 3106, 3112, 3114, 3149, 3163, 3182
Zero-point energy: 151.9 kcal/mol
Entropy at 298.15 K (vibrations below 60 cm^-1 counted as 60): 510.7 J/(mol K)
Rotational constants (GHz): 0.720, 0.500, 0.351

## COC(=O)[C@@H]1C[C@H](Cl)CC[C@@H]1C(C)=O, C10H15ClO3

29
COC(=O)[C@@H]1C[C@H](Cl)CC[C@@H]1C(C)=O
H -0.1943 0.8930 1.7798
C 0.4003 0.6886 -0.2656
H 2.7585 -2.1367 1.1155
H 1.1545 -2.4448 0.4514
Cl 3.0019 -2.1009 -1.7488
C 1.0480 -0.2937 -1.2508
C 2.2518 -0.9471 -0.5988
H 1.3525 0.2370 -2.1501
O -1.3128 -1.6259 0.1336
H -1.4871 2.6452 -3.7021
C -1.7781 2.4187 -2.6835
H -2.6451 1.7645 -2.6654
H -1.4776 -0.8159 3.1780
H 3.0244 -0.2030 -0.3995
H 0.3325 -1.0647 -1.5296
O -1.8480 1.5549 -0.2178
H 1.1198 1.4979 -0.0907
H -2.5953 0.1289 2.2011
H 2.0452 0.0826 1.9314
C -2.0452 -0.8120 2.2470
H -2.0049 3.3290 -2.1350
C 1.8777 -1.6620 0.6846
O -0.6485 1.7565 -2.1003
C 1.2855 -0.6595 1.6716
C 0.0660 0.0811 1.0994
H 1.0134 -1.1648 2.6002
H -2.7388 -1.6465 2.2224
C -1.1272 -0.8627 1.0575
C -0.8291 1.3622 -0.8354

Vibrational wavenumbers, cm⁻¹: 28, 57, 78, 92, 105, 155, 158, 167, 177, 218, 247, 277, 293, 306, 343, 372, 413, 438, 472, 503, 610, 647, 697, 757, 784, 814, 840, 884, 932, 945, 953, 982, 1004, 1028, 1060, 1076, 1117, 1119, 1151, 1176, 1186, 1200, 1219, 1224, 1246, 1265, 1289, 1312, 1318, 1346, 1363, 1377, 1387, 1390, 1399, 1424, 1474, 1480, 1485, 1489, 1495, 1497, 1506, 1508, 1770, 1780, 3006, 3027, 3041, 3055, 3061, 3068, 3069, 3077, 3084, 3111, 3114, 3141, 3151, 3164, 3184
Zero-point energy: 151.9 kcal/mol
Entropy at 298.15 K (vibrations below 60 cm^-1 counted as 60): 507.8 J/(mol K)
Rotational constants (GHz): 0.753, 0.468, 0.332